**Calculated isomers (gas phase, 298.15 K)**

C11H13NO2 (±0.6 kcal/mol):

isomer                        relative enthalpy (kcal/mol)
O=C(Cc1ccccc1)/N=C/CCO        25.4
COCC(=O)/N=C/Cc1ccccc1        40.5
CN(Cc1ccccc1)C(=O)CC=O        20.2
O=C(CCc1ccccc1)/N=C/CO        26.9
CC#CCN(C)C(=O)Cc1ccco1        66.8
Nc1ccc(CC(=O)C[C@@H]2CO2)cc1  42.1
C#CCCC(=O)N(C)Cc1ccco1        68.5
NC(=O)CC(=O)CCc1ccccc1        0.0
CC(=O)CC(=O)Cc1ccc(N)cc1      12.9
Cc1ccc(/C=N/C(=O)CCO)cc1      20.2
CC#CCC(=O)N(C)Cc1ccco1        66.3
CN(CC=O)C(=O)Cc1ccccc1        19.9

C9H13NO (±0.2 kcal/mol):

isomer                        relative enthalpy (kcal/mol)
C=C[C@@H]1C=CCC[C@@H]1C(N)=O  1.2
C=C[C@@H]1C=CCC[C@H]1C(N)=O   0.0

C15H22N2O2Si (±0.3 kcal/mol):

isomer                                   relative enthalpy (kcal/mol)
Cc1cc(/C=N/O[Si](C)(C)C)ccc1NC(=O)C1CC1  0.0
Cc1cc(/C=N\O[Si](C)(C)C)ccc1NC(=O)C1CC1  1.3

C11H14N2O2 (±0.2 kcal/mol):

isomer                       relative enthalpy (kcal/mol)
CN(/C=C/c1ccc(N)cc1)CC(=O)O  0.0
CN(/C=C\c1ccc(N)cc1)CC(=O)O  2.5

C11H20N4OSi (±0.3 kcal/mol):

isomer                                    relative enthalpy (kcal/mol)
C#C[C@@H](O)C(C)(C)C[Si@@](C)(CN)n1cncn1  0.0
C#C[C@@H](O)C(C)(C)C[Si@](C)(CN)n1cncn1   0.6

C9H18N2 (±0.2 kcal/mol):

isomer                     relative enthalpy (kcal/mol)
C1CNC[C@@H]2NCCC[C@@H]2C1  0.2
C1CNC[C@@H]2NCCC[C@H]2C1   0.0

C8H9NO2 (±0.2 kcal/mol):

isomer              relative enthalpy (kcal/mol)
OC/C=C\C=N/c1ccco1  6.6
OC/C=C\C=N\c1ccco1  1.3
OC/C=C/C=N\c1ccco1  3.9
OC/C=C/C=N/c1ccco1  0.0

C14H17N5O4 (±0.3 kcal/mol):

isomer                                            relative enthalpy (kcal/mol)
CCO/C=C\c1c(Cc2nnc[nH]2)cc(NC)c([N+](=O)[O-])c1O  0.0
CCO/C=C/c1c(Cc2nnc[nH]2)cc(NC)c([N+](=O)[O-])c1O  1.8